Effects of one substituent (calculated, isolated molecules, 298.15 K, ±3 kJ/mol)

**Bond dissociation enthalpy**

substituent,molecule,product,bond dissociation enthalpy (kJ/mol)
carbamoyl,C=Cc1cscc1C(N)=O,C=Cc1cs[c]c1C(N)=O + [H],489
acetoxy,C=Cc1cscc1OC(C)=O,C=Cc1cs[c]c1OC(C)=O + [H],491
methyl,C=Cc1cscc1C,C=Cc1cs[c]c1C + [H],492
hydroxymethyl,C=Cc1cscc1CO,C=Cc1cs[c]c1CO + [H],492
aminomethyl,C=Cc1cscc1CN,C=Cc1cs[c]c1CN + [H],492
amino,C=Cc1cscc1N,C=Cc1cs[c]c1N + [H],495
methylthio,C=Cc1cscc1SC,C=Cc1cs[c]c1SC + [H],496
hydroxy,C=Cc1cscc1O,C=Cc1cs[c]c1O + [H],496
carboxy,C=Cc1cscc1C(=O)O,C=Cc1cs[c]c1C(=O)O + [H],497
ethynyl,C#Cc1cscc1C=C,C#Cc1[c]scc1C=C + [H],498
cyano,C=Cc1cscc1C#N,C=Cc1cs[c]c1C#N + [H],499
fluoro,C=Cc1cscc1F,C=Cc1cs[c]c1F + [H],502

substituent,molecule,product,bond dissociation enthalpy (kJ/mol)
dihydroxyboryl,OB(O)C=C=Cc1ccco1,OB(O)[C]=C=Cc1ccco1 + [H],327
2-thienyl,C(=Cc1ccco1)=Cc1cccs1,[C](=C=Cc1ccco1)c1cccs1 + [H],328
4-methylphenyl,Cc1ccc(C=C=Cc2ccco2)cc1,Cc1ccc([C]=C=Cc2ccco2)cc1 + [H],329
methyl,CC=C=Cc1ccco1,C[C]=C=Cc1ccco1 + [H],329
4-chlorophenyl,Clc1ccc(C=C=Cc2ccco2)cc1,Clc1ccc([C]=C=Cc2ccco2)cc1 + [H],331
2-furyl,C(=Cc1ccco1)=Cc1ccco1,[C](=C=Cc1ccco1)c1ccco1 + [H],332
isopropyl,CC(C)C=C=Cc1ccco1,CC(C)[C]=C=Cc1ccco1 + [H],334
2-oxopropyl,CC(=O)CC=C=Cc1ccco1,CC(=O)C[C]=C=Cc1ccco1 + [H],337
H,C=C=Cc1ccco1,[CH]=C=Cc1ccco1 + [H],341
acetyl,CC(=O)C=C=Cc1ccco1,CC(=O)[C]=C=Cc1ccco1 + [H],348

**Proton affinity**

substituent,molecule,product,proton affinity (kJ/mol)
4-nitrophenyl,O=[N+]([O-])c1ccc(CSSCc2cccs2)cc1,O=[N+]([O-])c1ccc(CS[SH+]Cc2cccs2)cc1,812
hydroxymethyl,OCCSSCc1cccs1,OCCS[SH+]Cc1cccs1,814
H,CSSCc1cccs1,CS[SH+]Cc1cccs1,817
2-hydroxyethyl,OCCCSSCc1cccs1,OCCCS[SH+]Cc1cccs1,827
isopropyl,CC(C)CSSCc1cccs1,CC(C)CS[SH+]Cc1cccs1,830
phenoxy,c1ccc(OCSSCc2cccs2)cc1,c1ccc(OCS[SH+]Cc2cccs2)cc1,831
4-chlorophenyl,Clc1ccc(CSSCc2cccs2)cc1,Clc1ccc(CS[SH+]Cc2cccs2)cc1,833
trimethylsilyl,C[Si](C)(C)CSSCc1cccs1,C[Si](C)(C)CS[SH+]Cc1cccs1,838